**Electron affinities of radicals (calculated, isolated molecules, 298.15 K, machine-learned potential, ±0.5 kcal/mol)**

radical: anion | electron affinity (kcal/mol)
O=C[CH]NCC=O: O=C[CH-]NCC=O | 34.3
[CH2]C(=O)N1CCC(C(=O)OC)C1: [CH2-]C(=O)N1CCC(C(=O)OC)C1 | 37.7
O=CC[N]CC=O: O=CC[N-]CC=O | 43.6
COC(=O)[C]1CCN(C(C)=O)C1: COC(=O)[C-]1CCN(C(C)=O)C1 | 44.3
O=C([N]CCl)c1cccc(Cc2ccccc2)c1: O=C([N-]CCl)c1cccc(Cc2ccccc2)c1 | 81.0